# Reaction energies, calculated (isolated molecules, 298.15 K, from a machine-learned potential, ±0.5 kcal/mol)

reaction	type	heat of reaction (kcal/mol)
[SiH3]N1CCCO1 + chlorine, ClCl ⇌ [SiH3]N1OCCC1Cl + hydrogen chloride, Cl	chlorination of a saturated carbon	-34.1
[SiH3]N1CCCO1 + chlorine, ClCl ⇌ [SiH3]N1CC(Cl)CO1 + hydrogen chloride, Cl	chlorination of a saturated carbon	-29.4